Effects of one substituent (computed, gas phase, 298.15 K, machine-learned potential, ±0.02 eV)

Addition of bromine to the C=C bond with BrBr

| substituent | molecule | product | reaction enthalpy (eV) |
| --- | --- | --- | --- |
| 2-oxopropyl | C=CC(CC(C)=O)OC(=O)CCCO | CC(=O)CC(OC(=O)CCCO)C(Br)CBr | -1.275 |
| cyclopropyl | C=CC(OC(=O)CCCO)C1CC1 | O=C(CCCO)OC(C(Br)CBr)C1CC1 | -1.182 |
| formyl | C=CC(C=O)OC(=O)CCCO | O=CC(OC(=O)CCCO)C(Br)CBr | -1.188 |
| nitro | C=CC(OC(=O)CCCO)[N+](=O)[O-] | O=C(CCCO)OC(C(Br)CBr)[N+](=O)[O-] | -1.099 |
| dimethylamino | C=CC(OC(=O)CCCO)N(C)C | CN(C)C(OC(=O)CCCO)C(Br)CBr | -1.151 |
| H | C=CCOC(=O)CCCO | O=C(CCCO)OCC(Br)CBr | -1.230 |
| 4-chlorophenyl | C=CC(OC(=O)CCCO)c1ccc(Cl)cc1 | O=C(CCCO)OC(c1ccc(Cl)cc1)C(Br)CBr | -1.199 |

Bond dissociation enthalpy

| substituent | molecule | product | bond dissociation enthalpy (eV) |
| --- | --- | --- | --- |
| ethyl | CCCNC(=O)OCOC(C)=O | CCCNC([O])=O + [CH2]OC(C)=O | 3.925 |
| phenyl | CC(=O)OCOC(=O)NCc1ccccc1 | [CH2]OC(C)=O + [O]C(=O)NCc1ccccc1 | 3.903 |
| hydroxymethyl | CC(=O)OCOC(=O)NCCO | [CH2]OC(C)=O + [O]C(=O)NCCO | 3.943 |
| acetyl | CC(=O)CNC(=O)OCOC(C)=O | CC(=O)CNC([O])=O + [CH2]OC(C)=O | 3.951 |
| acetoxy | CC(=O)OCNC(=O)OCOC(C)=O | CC(=O)OCNC([O])=O + [CH2]OC(C)=O | 3.917 |
| dimethylamino | CC(=O)OCOC(=O)NCN(C)C | [CH2]OC(C)=O + CN(C)CNC([O])=O | 3.932 |
| cyclopropyl | CC(=O)OCOC(=O)NCC1CC1 | [CH2]OC(C)=O + [O]C(=O)NCC1CC1 | 3.933 |
| bromo | CC(=O)OCOC(=O)NCBr | [CH2]OC(C)=O + [O]C(=O)NCBr | 3.999 |

Proton affinity

| substituent | molecule | product | proton affinity (eV) |
| --- | --- | --- | --- |
| mercapto | O=S(=O)(CBr)NCS | O=S(=[OH+])(CBr)NCS | 8.158 |
| chloro | O=S(=O)(CBr)NCCl | O=S(=[OH+])(CBr)NCCl | 7.902 |
| H | CNS(=O)(=O)CBr | CNS(=O)(=[OH+])CBr | 8.153 |
| methoxycarbonyl | COC(=O)CNS(=O)(=O)CBr | COC(=O)CNS(=O)(=[OH+])CBr | 8.687 |
| methylthio | CSCNS(=O)(=O)CBr | CSCNS(=O)(=[OH+])CBr | 8.310 |
| formyl | O=CCNS(=O)(=O)CBr | O=CCNS(=O)(=[OH+])CBr | 8.432 |
| acetyl | CC(=O)CNS(=O)(=O)CBr | CC(=O)CNS(=O)(=[OH+])CBr | 8.619 |
| hydroxy | O=S(=O)(CBr)NCO | O=S(=[OH+])(CBr)NCO | 8.239 |